Computed vibrations of OB(O)N1CCC[C@@H]2SC[C@H](CCCn3cnnn3)C[C@H]21, C12H22BN5O2S (gas phase, harmonic):

Frequencies (harmonic, cm-1): 19, 34, 57, 58, 77, 85, 94, 110, 138, 154, 162, 211, 219, 234, 274, 308, 320, 344, 352, 375, 386, 397, 405, 423, 461, 499, 507, 516, 532, 588, 630, 660, 663, 687, 707, 733, 745, 790, 810, 830, 848, 866, 876, 883, 896, 920, 957, 972, 985, 995, 1020, 1025, 1031, 1052, 1059, 1060, 1070, 1083, 1097, 1122, 1126, 1131, 1155, 1164, 1188, 1194, 1202, 1208, 1225, 1248, 1262, 1278, 1284, 1289, 1298, 1309, 1316, 1327, 1334, 1350, 1362, 1369, 1375, 1383, 1388, 1398, 1400, 1410, 1417, 1425, 1464, 1466, 1486, 1488, 1489, 1497, 1506, 1508, 1510, 1526, 1530, 2998, 3003, 3015, 3016, 3021, 3037, 3041, 3043, 3048, 3064, 3070, 3077, 3088, 3089, 3096, 3100, 3104, 3111, 3137, 3287, 3855, 3913
Zero-point energy: 956 kJ/mol
Entropy at 298.15 K (vibrations below 60 cm^-1 counted as 60): 605.7 J/(mol K)
Rotational constants (GHz): 0.367, 0.245, 0.182